Enthalpies of homolysis, calculated (isolated molecules, 298.15 K, machine-learned potential, ±0.02 eV):

NC(Cc1ccccc1)CC(F)(F)F:

| bond | radicals formed | enthalpy of homolysis (eV) |
| --- | --- | --- |
| C-F | NC(C[C](F)F)Cc1ccccc1 + [F] (fluorine atom) | 5.537 |
| C-H | NC(Cc1cc[c]cc1)CC(F)(F)F + [H] (hydrogen atom) | 4.900 |
| C-H | NC(Cc1[c]cccc1)CC(F)(F)F + [H] (hydrogen atom) | 4.896 |
| C-H | NC(Cc1c[c]ccc1)CC(F)(F)F + [H] (hydrogen atom) | 4.885 |
| C-C | [CH2]C(N)CC(F)(F)F + [c]1ccccc1 (phenyl radical) | 4.538 |
| C-H | NC([CH]C(F)(F)F)Cc1ccccc1 + [H] (hydrogen atom) | 4.458 |
| C-C | [CH2]C(N)Cc1ccccc1 + F[C](F)F | 4.421 |
| N-H | [NH]C(Cc1ccccc1)CC(F)(F)F + [H] (hydrogen atom) | 4.415 |
| C-H | N[C](Cc1ccccc1)CC(F)(F)F + [H] (hydrogen atom) | 3.945 |
| C-H | NC([CH]c1ccccc1)CC(F)(F)F + [H] (hydrogen atom) | 3.888 |
| C-N | [NH2] (amino radical) + FC(F)(F)C[CH]Cc1ccccc1 | 3.768 |
| C-C | N[CH]Cc1ccccc1 + [CH2]C(F)(F)F | 3.744 |
| C-C | N[CH]CC(F)(F)F + [CH2]c1ccccc1 (benzyl radical) | 3.084 |

NC(Cc1ccccc1)CC1CC1:

| bond | radicals formed | enthalpy of homolysis (eV) |
| --- | --- | --- |
| C-H | NC(Cc1cc[c]cc1)CC1CC1 + [H] (hydrogen atom) | 4.894 |
| C-H | NC(Cc1c[c]ccc1)CC1CC1 + [H] (hydrogen atom) | 4.858 |
| C-H | NC(Cc1[c]cccc1)CC1CC1 + [H] (hydrogen atom) | 4.857 |
| C-H | NC(Cc1ccccc1)CC1[CH]C1 + [H] (hydrogen atom) | 4.720 |
| C-H | NC(C[C]1CC1)Cc1ccccc1 + [H] (hydrogen atom) | 4.578 |
| C-C | [CH2]C(N)CC1CC1 + [c]1ccccc1 (phenyl radical) | 4.528 |
| N-H | [NH]C(Cc1ccccc1)CC1CC1 + [H] (hydrogen atom) | 4.385 |
| C-C | [CH2]C(N)Cc1ccccc1 + [CH]1CC1 | 4.309 |
| C-H | NC([CH]C1CC1)Cc1ccccc1 + [H] (hydrogen atom) | 4.266 |
| C-H | N[C](Cc1ccccc1)CC1CC1 + [H] (hydrogen atom) | 3.966 |
| C-H | NC([CH]c1ccccc1)CC1CC1 + [H] (hydrogen atom) | 3.869 |
| C-N | [NH2] (amino radical) + [CH](Cc1ccccc1)CC1CC1 | 3.792 |
| C-C | N[CH]Cc1ccccc1 + [CH2]C1CC1 | 3.489 |
| C-C | N[CH]CC1CC1 + [CH2]c1ccccc1 (benzyl radical) | 3.106 |

NCC(N)CC(F)(F)F:

| bond | radicals formed | enthalpy of homolysis (eV) |
| --- | --- | --- |
| C-F | NCC(N)C[C](F)F + [F] (fluorine atom) | 5.516 |
| C-H | NCC(N)[CH]C(F)(F)F + [H] (hydrogen atom) | 4.470 |
| C-C | [CH2]C(N)CN + F[C](F)F | 4.394 |
| N-H | [NH]C(CN)CC(F)(F)F + [H] (hydrogen atom) | 4.389 |
| N-H | [NH]CC(N)CC(F)(F)F + [H] (hydrogen atom) | 4.344 |
| C-H | N[CH]C(N)CC(F)(F)F + [H] (hydrogen atom) | 4.009 |
| C-H | NC[C](N)CC(F)(F)F + [H] (hydrogen atom) | 3.947 |
| C-N | NC[CH]CC(F)(F)F + [NH2] (amino radical) | 3.798 |
| C-N | [NH2] (amino radical) + [CH2]C(N)CC(F)(F)F | 3.796 |
| C-C | N[CH]CN + [CH2]C(F)(F)F | 3.686 |
| C-C | [CH2]N + N[CH]CC(F)(F)F | 3.293 |

NCC(N)CC1CC1:

| bond | radicals formed | enthalpy of homolysis (eV) |
| --- | --- | --- |
| C-H | NCC(N)CC1[CH]C1 + [H] (hydrogen atom) | 4.708 |
| C-H | NCC(N)C[C]1CC1 + [H] (hydrogen atom) | 4.597 |
| N-H | [NH]C(CN)CC1CC1 + [H] (hydrogen atom) | 4.360 |
| N-H | [NH]CC(N)CC1CC1 + [H] (hydrogen atom) | 4.309 |
| C-C | [CH2]C(N)CN + [CH]1CC1 | 4.291 |
| C-H | NCC(N)[CH]C1CC1 + [H] (hydrogen atom) | 4.263 |
| C-H | N[CH]C(N)CC1CC1 + [H] (hydrogen atom) | 3.988 |
| C-H | NC[C](N)CC1CC1 + [H] (hydrogen atom) | 3.904 |
| C-N | NC[CH]CC1CC1 + [NH2] (amino radical) | 3.825 |
| C-N | [NH2] (amino radical) + [CH2]C(N)CC1CC1 | 3.795 |
| C-C | N[CH]CN + [CH2]C1CC1 | 3.441 |
| C-C | [CH2]N + N[CH]CC1CC1 | 3.324 |

NCC(N)CCO:

| bond | radicals formed | enthalpy of homolysis (eV) |
| --- | --- | --- |
| O-H | NCC(N)CC[O] + [H] (hydrogen atom) | 4.636 |
| N-H | [NH]C(CN)CCO + [H] (hydrogen atom) | 4.323 |
| C-H | NCC(N)[CH]CO + [H] (hydrogen atom) | 4.290 |
| N-H | [NH]CC(N)CCO + [H] (hydrogen atom) | 4.287 |
| C-O | [CH2]CC(N)CN + [OH] (hydroxyl radical) | 4.168 |
| C-H | N[CH]C(N)CCO + [H] (hydrogen atom) | 4.003 |
| C-H | NCC(N)C[CH]O + [H] (hydrogen atom) | 3.994 |
| C-H | NC[C](N)CCO + [H] (hydrogen atom) | 3.889 |
| C-C | [CH2]C(N)CN + [CH2]O | 3.850 |
| C-N | [NH2] (amino radical) + [CH2]C(N)CCO | 3.753 |
| C-N | NC[CH]CCO + [NH2] (amino radical) | 3.713 |
| C-C | N[CH]CN + [CH2]CO | 3.647 |
| C-C | [CH2]N + N[CH]CCO | 3.374 |

NCC(N)CCl:

| bond | radicals formed | enthalpy of homolysis (eV) |
| --- | --- | --- |
| N-H | [NH]C(CN)CCl + [H] (hydrogen atom) | 4.379 |
| N-H | [NH]CC(N)CCl + [H] (hydrogen atom) | 4.312 |
| C-H | NCC(N)[CH]Cl + [H] (hydrogen atom) | 4.292 |
| C-H | N[CH]C(N)CCl + [H] (hydrogen atom) | 3.924 |
| C-H | NC[C](N)CCl + [H] (hydrogen atom) | 3.801 |
| C-N | [NH2] (amino radical) + [CH2]C(N)CCl | 3.756 |
| C-N | NC[CH]CCl + [NH2] (amino radical) | 3.750 |
| C-Cl | [CH2]C(N)CN + [Cl] (chlorine atom) | 3.716 |
| C-C | N[CH]CN + [CH2]Cl | 3.541 |
| C-C | [CH2]N + N[CH]CCl | 3.213 |

NCCC(N)CC(N)=O:

| bond | radicals formed | enthalpy of homolysis (eV) |
| --- | --- | --- |
| N-H | [NH]C(=O)CC(N)CCN + [H] (hydrogen atom) | 4.896 |
| N-H | [NH]C(CCN)CC(N)=O + [H] (hydrogen atom) | 4.381 |
| N-H | [NH]CCC(N)CC(N)=O + [H] (hydrogen atom) | 4.343 |
| C-N | NCCC(N)C[C]=O + [NH2] (amino radical) | 4.330 |
| C-H | NC[CH]C(N)CC(N)=O + [H] (hydrogen atom) | 4.315 |
| C-H | NCCC(N)[CH]C(N)=O + [H] (hydrogen atom) | 4.152 |
| C-H | N[CH]CC(N)CC(N)=O + [H] (hydrogen atom) | 3.977 |
| C-H | NCC[C](N)CC(N)=O + [H] (hydrogen atom) | 3.954 |
| C-C | [CH2]C(N)CCN + N[C]=O | 3.891 |
| C-N | NCC[CH]CC(N)=O + [NH2] (amino radical) | 3.698 |
| C-N | [NH2] (amino radical) + [CH2]CC(N)CC(N)=O | 3.697 |
| C-C | [CH2]CN + N[CH]CC(N)=O | 3.615 |
| C-C | [CH2]N + [CH2]C(N)CC(N)=O | 3.604 |
| C-C | N[CH]CCN + [CH2]C(N)=O | 3.560 |

NCCC(N)CC1CC1:

| bond | radicals formed | enthalpy of homolysis (eV) |
| --- | --- | --- |
| C-H | NCCC(N)CC1[CH]C1 + [H] (hydrogen atom) | 4.706 |
| C-H | NCCC(N)C[C]1CC1 + [H] (hydrogen atom) | 4.574 |
| N-H | [NH]C(CCN)CC1CC1 + [H] (hydrogen atom) | 4.337 |
| N-H | [NH]CCC(N)CC1CC1 + [H] (hydrogen atom) | 4.315 |
| C-H | NC[CH]C(N)CC1CC1 + [H] (hydrogen atom) | 4.312 |
| C-C | [CH2]C(N)CCN + [CH]1CC1 | 4.259 |
| C-H | NCCC(N)[CH]C1CC1 + [H] (hydrogen atom) | 4.184 |
| C-H | N[CH]CC(N)CC1CC1 + [H] (hydrogen atom) | 3.921 |
| C-H | NCC[C](N)CC1CC1 + [H] (hydrogen atom) | 3.914 |
| C-N | NCC[CH]CC1CC1 + [NH2] (amino radical) | 3.744 |
| C-N | [NH2] (amino radical) + [CH2]CC(N)CC1CC1 | 3.688 |
| C-C | [CH2]N + [CH2]C(N)CC1CC1 | 3.572 |
| C-C | [CH2]CN + N[CH]CC1CC1 | 3.570 |
| C-C | N[CH]CCN + [CH2]C1CC1 | 3.457 |